**Enthalpies of isomers (computed, gas phase, 298.15 K)**

**C7H13BrO3 (±0.5 kcal/mol)**

| isomer | enthalpy above the lowest of these (kcal/mol) |
| --- | --- |
| O=C(O)CCC[C@@H](Br)CCO | 0.0 |
| CC(C)(C)COC(=O)[C@@H](O)Br | 6.3 |
| CC(C)(C)[C@@H](O)C(=O)OCBr | 9.9 |
| C[C@@H](CCCO)OC(=O)CBr | 12.5 |
| COCCC(=O)O[C@@H](C)CBr | 19.3 |

**C4H7BrO (±0.16 kcal/mol)**

| isomer | enthalpy above the lowest of these (kcal/mol) |
| --- | --- |
| CC[C@@H]1O[C@H]1Br | 0.0 |
| CC[C@@H]1O[C@@H]1Br | 0.3 |

**C17H21NO4S2 (±0.3 kcal/mol)**

| isomer | enthalpy above the lowest of these (kcal/mol) |
| --- | --- |
| CS(=O)(=O)[C@@H]1CC[C@](COc2ccsc2)(COc2ccccn2)C1 | 0.0 |
| CS(=O)(=O)[C@@H]1CC[C@@](COc2ccsc2)(COc2ccccn2)C1 | 0.1 |

**C4H8OS (±0.16 kcal/mol)**

| isomer | enthalpy above the lowest of these (kcal/mol) |
| --- | --- |
| COC/C=C\S | 0.0 |
| COC/C=C/S | 0.2 |

**C7H8F3N (±0.2 kcal/mol)**

| isomer | enthalpy above the lowest of these (kcal/mol) |
| --- | --- |
| C#C/C=C/N(C)CC(F)(F)F | 0.0 |
| C#C/C=C\N(C)CC(F)(F)F | 1.7 |

**C9H9NO (±0.2 kcal/mol)**

| isomer | enthalpy above the lowest of these (kcal/mol) |
| --- | --- |
| CC#CCC(=O)/C=C/CC#N | 0.0 |
| CC#CCC(=O)/C=C\CC#N | 1.5 |

**C8H11FO (±0.2 kcal/mol)**

| isomer | enthalpy above the lowest of these (kcal/mol) |
| --- | --- |
| C=C(/C=C/CC(C)=O)CF | 0.0 |
| C=C(/C=C\CC(C)=O)CF | 3.3 |

**C5H11N2OP (±0.19 kcal/mol)**

| isomer | enthalpy above the lowest of these (kcal/mol) |
| --- | --- |
| CP(C)[C@@H]1C(=O)N[C@H]1N | 0.0 |
| CP(C)[C@@H]1C(=O)N[C@@H]1N | 0.2 |